Bond dissociation enthalpy by substituent, computed (gas phase, 298.15 K, machine-learned potential, ±2 kJ/mol):

{"substituent": "nitro", "molecule": "NC(C(=O)OC[N+](=O)[O-])C(F)(F)F", "product": "NC([C]=O)C(F)(F)F + [O]C[N+](=O)[O-]", "bond_dissociation_enthalpy_kj_per_mol": 410.4}
{"substituent": "isopropyl", "molecule": "CC(C)COC(=O)C(N)C(F)(F)F", "product": "CC(C)C[O] + NC([C]=O)C(F)(F)F", "bond_dissociation_enthalpy_kj_per_mol": 423.6}
{"substituent": "methyl", "molecule": "CCOC(=O)C(N)C(F)(F)F", "product": "CC[O] + NC([C]=O)C(F)(F)F", "bond_dissociation_enthalpy_kj_per_mol": 423.6}
{"substituent": "methylsulfonyl", "molecule": "CS(=O)(=O)COC(=O)C(N)C(F)(F)F", "product": "CS(=O)(=O)C[O] + NC([C]=O)C(F)(F)F", "bond_dissociation_enthalpy_kj_per_mol": 416.3}
{"substituent": "fluoro", "molecule": "NC(C(=O)OCF)C(F)(F)F", "product": "NC([C]=O)C(F)(F)F + [O]CF", "bond_dissociation_enthalpy_kj_per_mol": 394.2}
{"substituent": "methylthio", "molecule": "CSCOC(=O)C(N)C(F)(F)F", "product": "CSC[O] + NC([C]=O)C(F)(F)F", "bond_dissociation_enthalpy_kj_per_mol": 411.8}
{"substituent": "methoxy", "molecule": "COCOC(=O)C(N)C(F)(F)F", "product": "COC[O] + NC([C]=O)C(F)(F)F", "bond_dissociation_enthalpy_kj_per_mol": 407.3}
{"substituent": "trifluoromethyl", "molecule": "NC(C(=O)OCC(F)(F)F)C(F)(F)F", "product": "NC([C]=O)C(F)(F)F + [O]CC(F)(F)F", "bond_dissociation_enthalpy_kj_per_mol": 416.9}
{"substituent": "bromo", "molecule": "NC(C(=O)OCBr)C(F)(F)F", "product": "NC([C]=O)C(F)(F)F + [O]CBr", "bond_dissociation_enthalpy_kj_per_mol": 402.7}
{"substituent": "H", "molecule": "COC(=O)C(N)C(F)(F)F", "product": "C[O] + NC([C]=O)C(F)(F)F", "bond_dissociation_enthalpy_kj_per_mol": 423.0}
{"substituent": "mercapto", "molecule": "NC(C(=O)OCS)C(F)(F)F", "product": "NC([C]=O)C(F)(F)F + [O]CS", "bond_dissociation_enthalpy_kj_per_mol": 417.3}
{"substituent": "methoxycarbonyl", "molecule": "COC(=O)COC(=O)C(N)C(F)(F)F", "product": "COC(=O)C[O] + NC([C]=O)C(F)(F)F", "bond_dissociation_enthalpy_kj_per_mol": 426.9}

{"substituent": "allyl", "molecule": "C=CCCC(CO)S(C)(=O)=O", "product": "C=CCCC([CH]O)S(C)(=O)=O + [H]", "bond_dissociation_enthalpy_kj_per_mol": 394.4}
{"substituent": "H", "molecule": "CC(CO)S(C)(=O)=O", "product": "CC([CH]O)S(C)(=O)=O + [H]", "bond_dissociation_enthalpy_kj_per_mol": 385.4}
{"substituent": "methoxymethyl", "molecule": "COCCC(CO)S(C)(=O)=O", "product": "COCCC([CH]O)S(C)(=O)=O + [H]", "bond_dissociation_enthalpy_kj_per_mol": 394.1}
{"substituent": "propargyl", "molecule": "C#CCCC(CO)S(C)(=O)=O", "product": "C#CCCC([CH]O)S(C)(=O)=O + [H]", "bond_dissociation_enthalpy_kj_per_mol": 396.5}
{"substituent": "bromo", "molecule": "CS(=O)(=O)C(CO)CBr", "product": "CS(=O)(=O)C([CH]O)CBr + [H]", "bond_dissociation_enthalpy_kj_per_mol": 396.7}
{"substituent": "hydroxy", "molecule": "CS(=O)(=O)C(CO)CO", "product": "CS(=O)(=O)C([CH]O)CO + [H]", "bond_dissociation_enthalpy_kj_per_mol": 393.2}
{"substituent": "dimethylphosphino", "molecule": "CP(C)CC(CO)S(C)(=O)=O", "product": "CP(C)CC([CH]O)S(C)(=O)=O + [H]", "bond_dissociation_enthalpy_kj_per_mol": 386.3}
{"substituent": "4-chlorophenyl", "molecule": "CS(=O)(=O)C(CO)Cc1ccc(Cl)cc1", "product": "CS(=O)(=O)C([CH]O)Cc1ccc(Cl)cc1 + [H]", "bond_dissociation_enthalpy_kj_per_mol": 388.1}

{"substituent": "nitro", "molecule": "O=Cc1cccc(NC(=O)C[N+](=O)[O-])c1", "product": "O=Cc1[c]ccc(NC(=O)C[N+](=O)[O-])c1 + [H]", "bond_dissociation_enthalpy_kj_per_mol": 478.0}
{"substituent": "methoxy", "molecule": "COCC(=O)Nc1cccc(C=O)c1", "product": "COCC(=O)Nc1cc[c]c(C=O)c1 + [H]", "bond_dissociation_enthalpy_kj_per_mol": 477.3}
{"substituent": "acetoxy", "molecule": "CC(=O)OCC(=O)Nc1cccc(C=O)c1", "product": "CC(=O)OCC(=O)Nc1cc[c]c(C=O)c1 + [H]", "bond_dissociation_enthalpy_kj_per_mol": 477.4}
{"substituent": "chloro", "molecule": "O=Cc1cccc(NC(=O)CCl)c1", "product": "O=Cc1[c]ccc(NC(=O)CCl)c1 + [H]", "bond_dissociation_enthalpy_kj_per_mol": 477.7}
{"substituent": "amino", "molecule": "NCC(=O)Nc1cccc(C=O)c1", "product": "NCC(=O)Nc1cc[c]c(C=O)c1 + [H]", "bond_dissociation_enthalpy_kj_per_mol": 477.3}
{"substituent": "acetyl", "molecule": "CC(=O)CC(=O)Nc1cccc(C=O)c1", "product": "CC(=O)CC(=O)Nc1cc[c]c(C=O)c1 + [H]", "bond_dissociation_enthalpy_kj_per_mol": 477.2}
{"substituent": "cyano", "molecule": "N#CCC(=O)Nc1cccc(C=O)c1", "product": "N#CCC(=O)Nc1cc[c]c(C=O)c1 + [H]", "bond_dissociation_enthalpy_kj_per_mol": 477.9}
{"substituent": "vinyl", "molecule": "C=CCC(=O)Nc1cccc(C=O)c1", "product": "C=CCC(=O)Nc1cc[c]c(C=O)c1 + [H]", "bond_dissociation_enthalpy_kj_per_mol": 475.9}
{"substituent": "cyclopropyl", "molecule": "O=Cc1cccc(NC(=O)CC2CC2)c1", "product": "O=Cc1[c]ccc(NC(=O)CC2CC2)c1 + [H]", "bond_dissociation_enthalpy_kj_per_mol": 477.3}
{"substituent": "ethyl", "molecule": "CCCC(=O)Nc1cccc(C=O)c1", "product": "CCCC(=O)Nc1cc[c]c(C=O)c1 + [H]", "bond_dissociation_enthalpy_kj_per_mol": 477.5}
{"substituent": "hydroxy", "molecule": "O=Cc1cccc(NC(=O)CO)c1", "product": "O=Cc1[c]ccc(NC(=O)CO)c1 + [H]", "bond_dissociation_enthalpy_kj_per_mol": 477.4}
{"substituent": "trifluoromethyl", "molecule": "O=Cc1cccc(NC(=O)CC(F)(F)F)c1", "product": "O=Cc1[c]ccc(NC(=O)CC(F)(F)F)c1 + [H]", "bond_dissociation_enthalpy_kj_per_mol": 478.0}